**Bond lengths and angles (computed, isolated molecules, atoms numbered as in the SMILES, hydrogens last)**

C=C[C@@H](OC(=O)C[S@@](C)=O)C(=O)OC

| bond | length (Å) |
| --- | --- |
| C1=C2 | 1.330 |
| C2-C3 | 1.495 |
| C3-O4 | 1.428 |
| O4-C5 | 1.348 |
| C5=O6 | 1.204 |
| C5-C7 | 1.496 |
| C7-S8 | 1.831 |
| S8-C9 | 1.793 |
| S8=O10 | 1.479 |
| C3-C11 | 1.524 |
| C11=O12 | 1.203 |
| C11-O13 | 1.330 |
| O13-C14 | 1.435 |

| angle | value (degrees) |
| --- | --- |
| C1-C2-C3 | 122.8 |
| C2-C3-O4 | 107.0 |
| C2-C3-C11 | 110.2 |
| O4-C3-C11 | 109.4 |
| C3-O4-C5 | 114.5 |
| O4-C5-O6 | 123.5 |
| O4-C5-C7 | 111.0 |
| O6-C5-C7 | 125.5 |
| C5-C7-S8 | 113.0 |
| C7-S8-C9 | 96.4 |
| C7-S8-O10 | 104.4 |
| C9-S8-O10 | 107.1 |
| C3-C11-O12 | 124.7 |
| C3-C11-O13 | 110.2 |

C=C[C@@H](OC(=O)C[S@](C)=O)C(=O)OC

| bond | length (Å) |
| --- | --- |
| C1=C2 | 1.330 |
| C2-C3 | 1.495 |
| C3-O4 | 1.431 |
| O4-C5 | 1.349 |
| C5=O6 | 1.203 |
| C5-C7 | 1.497 |
| C7-S8 | 1.830 |
| S8-C9 | 1.792 |
| S8=O10 | 1.479 |
| C3-C11 | 1.524 |
| C11=O12 | 1.204 |
| C11-O13 | 1.329 |
| O13-C14 | 1.435 |

| angle | value (degrees) |
| --- | --- |
| C1-C2-C3 | 122.8 |
| C2-C3-O4 | 107.1 |
| C2-C3-C11 | 109.9 |
| O4-C3-C11 | 109.3 |
| C3-O4-C5 | 114.0 |
| O4-C5-O6 | 123.3 |
| O4-C5-C7 | 111.8 |
| O6-C5-C7 | 124.9 |
| C5-C7-S8 | 111.8 |
| C7-S8-C9 | 96.5 |
| C7-S8-O10 | 104.6 |
| C9-S8-O10 | 106.9 |
| C3-C11-O12 | 124.3 |
| C3-C11-O13 | 110.5 |

C=C[C@@H](OC(=O)C[S@@](C)=O)[C@@H]1CO1

| bond | length (Å) |
| --- | --- |
| C1=C2 | 1.330 |
| C2-C3 | 1.496 |
| C3-O4 | 1.426 |
| O4-C5 | 1.352 |
| C5=O6 | 1.201 |
| C5-C7 | 1.498 |
| C7-S8 | 1.829 |
| S8-C9 | 1.792 |
| S8=O10 | 1.479 |
| C3-C11 | 1.515 |
| C11-C12 | 1.458 |
| C12-O13 | 1.440 |
| O13-C11 | 1.421 |

| angle | value (degrees) |
| --- | --- |
| C1-C2-C3 | 125.1 |
| C2-C3-O4 | 109.8 |
| C2-C3-C11 | 110.5 |
| O4-C3-C11 | 108.7 |
| C3-O4-C5 | 115.9 |
| O4-C5-O6 | 124.8 |
| O4-C5-C7 | 110.1 |
| O6-C5-C7 | 125.1 |
| C5-C7-S8 | 111.9 |
| C7-S8-C9 | 96.5 |
| C7-S8-O10 | 104.9 |
| C9-S8-O10 | 107.1 |
| C3-C11-C12 | 121.5 |
| C3-C11-O13 | 116.4 |

C=C[C@@H](OC(=O)C[S@](C)=O)[C@@H]1CO1

| bond | length (Å) |
| --- | --- |
| C1=C2 | 1.330 |
| C2-C3 | 1.497 |
| C3-O4 | 1.429 |
| O4-C5 | 1.344 |
| C5=O6 | 1.203 |
| C5-C7 | 1.500 |
| C7-S8 | 1.829 |
| S8-C9 | 1.793 |
| S8=O10 | 1.480 |
| C3-C11 | 1.512 |
| C11-C12 | 1.459 |
| C12-O13 | 1.445 |
| O13-C11 | 1.419 |

| angle | value (degrees) |
| --- | --- |
| C1-C2-C3 | 125.2 |
| C2-C3-O4 | 109.4 |
| C2-C3-C11 | 110.3 |
| O4-C3-C11 | 109.6 |
| C3-O4-C5 | 116.5 |
| O4-C5-O6 | 125.3 |
| O4-C5-C7 | 110.6 |
| O6-C5-C7 | 124.1 |
| C5-C7-S8 | 113.9 |
| C7-S8-C9 | 97.7 |
| C7-S8-O10 | 108.1 |
| C9-S8-O10 | 107.1 |
| C3-C11-C12 | 122.2 |
| C3-C11-O13 | 116.8 |

C=C[C@@H](OC(=O)C[S@@](C)=O)P(C)C

| bond | length (Å) |
| --- | --- |
| C1=C2 | 1.331 |
| C2-C3 | 1.493 |
| C3-O4 | 1.443 |
| O4-C5 | 1.340 |
| C5=O6 | 1.205 |
| C5-C7 | 1.503 |
| C7-S8 | 1.828 |
| S8-C9 | 1.793 |
| S8=O10 | 1.478 |
| C3-P11 | 1.865 |
| P11-C12 | 1.833 |
| P11-C13 | 1.834 |

| angle | value (degrees) |
| --- | --- |
| C1-C2-C3 | 125.6 |
| C2-C3-O4 | 109.3 |
| C2-C3-P11 | 110.1 |
| O4-C3-P11 | 112.3 |
| C3-O4-C5 | 117.1 |
| O4-C5-O6 | 125.1 |
| O4-C5-C7 | 110.6 |
| O6-C5-C7 | 124.3 |
| C5-C7-S8 | 111.2 |
| C7-S8-C9 | 96.5 |
| C7-S8-O10 | 105.5 |
| C9-S8-O10 | 106.9 |
| C3-P11-C12 | 99.6 |
| C3-P11-C13 | 99.5 |

C=C[C@@H](OC(=O)C[S@@](C)=O)SC

| bond | length (Å) |
| --- | --- |
| C1=C2 | 1.331 |
| C2-C3 | 1.491 |
| C3-O4 | 1.432 |
| O4-C5 | 1.351 |
| C5=O6 | 1.201 |
| C5-C7 | 1.498 |
| C7-S8 | 1.830 |
| S8-C9 | 1.795 |
| S8=O10 | 1.478 |
| C3-S11 | 1.812 |
| S11-C12 | 1.803 |

| angle | value (degrees) |
| --- | --- |
| C1-C2-C3 | 125.3 |
| C2-C3-O4 | 109.1 |
| C2-C3-S11 | 112.3 |
| O4-C3-S11 | 110.4 |
| C3-O4-C5 | 115.8 |
| O4-C5-O6 | 124.5 |
| O4-C5-C7 | 110.1 |
| O6-C5-C7 | 125.3 |
| C5-C7-S8 | 111.5 |
| C7-S8-C9 | 96.3 |
| C7-S8-O10 | 105.1 |
| C9-S8-O10 | 107.1 |
| C3-S11-C12 | 99.6 |